Calculated bond strengths (gas phase, 298.15 K, from a machine-learned potential, ±2 kJ/mol)

**CCNc1cccc(C)c1**

bond	radicals formed	bond dissociation enthalpy (kJ/mol)
C-C	[CH3] + [CH2]Nc1cccc(C)c1	339.4
C-N	[CH2]C + Cc1cccc([NH])c1	303.4
C-N	CC[NH] + Cc1c[c]ccc1	419.1
C-C	CCNc1c[c]ccc1 + [CH3]	429.9
C-H	[CH2]CNc1cccc(C)c1 + [H]	426.6
C-H	C[CH]Nc1cccc(C)c1 + [H]	379.7
N-H	CC[N]c1cccc(C)c1 + [H]	368.6
C-H	CCNc1[c]ccc(C)c1 + [H]	472.5
C-H	CCNc1c[c]cc(C)c1 + [H]	469.3
C-H	CCNc1cc[c]c(C)c1 + [H]	474.9
C-H	[CH2]c1cccc(NCC)c1 + [H]	376.1
C-H	CCNc1[c]c(C)ccc1 + [H]	470.8

**CCNc1cccc(C2CC2)c1**

bond	radicals formed	bond dissociation enthalpy (kJ/mol)
C-C	[CH3] + [CH2]Nc1cccc(C2CC2)c1	339.1
C-N	[CH2]C + [NH]c1cccc(C2CC2)c1	304.2
C-N	CC[NH] + [c]1cccc(C2CC2)c1	419.4
C-C	CCNc1c[c]ccc1 + [CH]1CC1	469.3
C-H	[CH2]CNc1cccc(C2CC2)c1 + [H]	426.6
C-H	C[CH]Nc1cccc(C2CC2)c1 + [H]	379.4
N-H	CC[N]c1cccc(C2CC2)c1 + [H]	369.1
C-H	CCNc1[c]ccc(C2CC2)c1 + [H]	473.8
C-H	CCNc1c[c]cc(C2CC2)c1 + [H]	469.3
C-H	CCNc1cc[c]c(C2CC2)c1 + [H]	473.3
C-H	CCNc1cccc([C]2CC2)c1 + [H]	408.4
C-H	CCNc1cccc(C2[CH]C2)c1 + [H]	452.1
C-H	CCNc1[c]c(C2CC2)ccc1 + [H]	468.9

**CCNc1cccc(C=O)c1**

bond	radicals formed	bond dissociation enthalpy (kJ/mol)
C-C	[CH3] + [CH2]Nc1cccc(C=O)c1	341.8
C-N	[CH2]C + [NH]c1cccc(C=O)c1	311.9
C-N	CC[NH] + O=Cc1c[c]ccc1	425.2
C-C	CCNc1c[c]ccc1 + [CH]=O	417.1
C-H	[CH2]CNc1cccc(C=O)c1 + [H]	427.0
C-H	C[CH]Nc1cccc(C=O)c1 + [H]	381.4
N-H	CC[N]c1cccc(C=O)c1 + [H]	375.1
C-H	CCNc1[c]ccc(C=O)c1 + [H]	472.7
C-H	CCNc1c[c]cc(C=O)c1 + [H]	471.6
C-H	CCNc1cc[c]c(C=O)c1 + [H]	478.9
C-H	CCNc1cccc([C]=O)c1 + [H]	381.1
C-H	CCNc1[c]c(C=O)ccc1 + [H]	478.1

**CCNc1cccc(CC)c1**

bond	radicals formed	bond dissociation enthalpy (kJ/mol)
C-C	[CH3] + [CH2]Nc1cccc(CC)c1	339.3
C-N	[CH2]C + CCc1cccc([NH])c1	303.8
C-N	CC[NH] + CCc1c[c]ccc1	419.1
C-C	CCNc1c[c]ccc1 + [CH2]C	425.6
C-C	[CH2]c1cccc(NCC)c1 + [CH3]	325.6
C-H	[CH2]CNc1cccc(CC)c1 + [H]	426.6
C-H	C[CH]Nc1cccc(CC)c1 + [H]	379.5
N-H	CC[N]c1cccc(CC)c1 + [H]	369.0
C-H	CCNc1[c]ccc(CC)c1 + [H]	472.2
C-H	CCNc1c[c]cc(CC)c1 + [H]	469.3
C-H	CCNc1cc[c]c(CC)c1 + [H]	475.1
C-H	C[CH]c1cccc(NCC)c1 + [H]	366.1
C-H	[CH2]Cc1cccc(NCC)c1 + [H]	424.7
C-H	CCNc1[c]c(CC)ccc1 + [H]	470.5

**CCNc1cccc(Cl)c1**

bond	radicals formed	bond dissociation enthalpy (kJ/mol)
C-C	[CH3] + [CH2]Nc1cccc(Cl)c1	341.1
C-N	[CH2]C + [NH]c1cccc(Cl)c1	309.8
C-N	CC[NH] + Clc1c[c]ccc1	423.1
C-Cl	CCNc1c[c]ccc1 + [Cl]	406.3
C-H	[CH2]CNc1cccc(Cl)c1 + [H]	427.1
C-H	C[CH]Nc1cccc(Cl)c1 + [H]	380.8
N-H	CC[N]c1cccc(Cl)c1 + [H]	373.0
C-H	CCNc1[c]ccc(Cl)c1 + [H]	474.7
C-H	CCNc1c[c]cc(Cl)c1 + [H]	470.9
C-H	CCNc1cc[c]c(Cl)c1 + [H]	483.3
C-H	CCNc1[c]c(Cl)ccc1 + [H]	478.9

**CCNc1cccc(N)c1**

bond	radicals formed	bond dissociation enthalpy (kJ/mol)
C-C	[CH3] + [CH2]Nc1cccc(N)c1	338.8
C-N	[CH2]C + [NH]c1cccc(N)c1	304.1
C-N	CC[NH] + Nc1c[c]ccc1	419.6
C-N	CCNc1c[c]ccc1 + [NH2]	434.2
C-H	[CH2]CNc1cccc(N)c1 + [H]	427.7
C-H	C[CH]Nc1cccc(N)c1 + [H]	379.3
N-H	CC[N]c1cccc(N)c1 + [H]	369.1
C-H	CCNc1[c]ccc(N)c1 + [H]	475.7
C-H	CCNc1c[c]cc(N)c1 + [H]	469.5
C-H	CCNc1cc[c]c(N)c1 + [H]	478.2
N-H	CCNc1cccc([NH])c1 + [H]	377.8
C-H	CCNc1[c]c(N)ccc1 + [H]	474.2